Calculated bonds broken and formed (gas phase, 298.15 K, bond dissociation enthalpies in kcal/mol, ±0.5 kcal/mol)

C=CCC(=O)C=CC(O)CC(C)=O + O → C=CCC(=O)C=CC(O)O + CC(C)=O: ΔH 7.2 kcal/mol
  broken: C-C in C=CCC(=O)C=CC(O)CC(C)=O 64.3, O-H in O 118.6
  formed: C-O in C=CCC(=O)C=CC(O)O 79.3, C-H in CC(C)=O 96.4

C=CCC(=O)C=CCO + OO → O=C(C=CCO)CO + C=CO: ΔH -56.5 kcal/mol
  broken: C-C in C=CCC(=O)C=CCO 93.7, O-O in OO 50.1
  formed: C-O in O=C(C=CCO)CO 90.6, C-O in C=CO 109.7

CC#CC(O)C=CC=O + CCl → CC=CC=O + CC#CC(O)Cl: ΔH -3.2 kcal/mol
  broken: C-C in CC#CC(O)C=CC=O 86.4, C-Cl in CCl 83.6
  formed: C-C in CC=CC=O 103.7, C-Cl in CC#CC(O)Cl 69.5

CC(=O)C(=O)C=CCO + [H][H] → C=CC(=O)C(C)=O + CO: ΔH -4.5 kcal/mol
  broken: C-C in CC(=O)C(=O)C=CCO 98.6, H-H in [H][H] 104.1
  formed: C-H in C=CC(=O)C(C)=O 111.2, C-H in CO 96.0